**Enthalpies of homolysis, calculated (gas phase, 298.15 K, machine-learned potential, ±1.9 kJ/mol)**

COC=CN=[N+]=[N-]

bond,radicals formed,enthalpy of homolysis (kJ/mol)
C-H,CO[C]=CN=[N+]=[N-] + [H],456
C-H,COC=[C]N=[N+]=[N-] + [H],449
C-O,C[O] + [CH]=CN=[N+]=[N-],415
C-H,[CH2]OC=CN=[N+]=[N-] + [H],411
C-N,[CH]=COC + [N]=[N+]=[N-],351
C-O,[CH3] + [N-]=[N+]=NC=C[O],214

CSCc1cnoc1

bond,radicals formed,enthalpy of homolysis (kJ/mol)
C-H,CSCc1[c]onc1 + [H],497
C-H,CSCc1[c]noc1 + [H],491
C-C,[CH2]SC + [c]1cnoc1,434
C-H,[CH2]SCc1cnoc1 + [H],395
C-H,CS[CH]c1cnoc1 + [H],357
C-S,[CH3] + [S]Cc1cnoc1,316
C-S,C[S] + [CH2]c1cnoc1,263

OCCn1cncn1

bond,radicals formed,enthalpy of homolysis (kJ/mol)
C-H,OCCn1[c]ncn1 + [H],497
C-H,OCCn1cn[c]n1 + [H],497
O-H,[O]CCn1cncn1 + [H],450
C-N,[CH2]CO + C1=NC=N[N]1,415
C-O,[OH] + [CH2]Cn1cncn1,407
C-H,OC[CH]n1cncn1 + [H],398
C-H,O[CH]Cn1cncn1 + [H],396
C-C,[CH2]O + [CH2]n1cncn1,352